Calculated reaction energies (isolated molecules, 298.15 K, ±3 kJ/mol):

reaction: heat of reaction (kJ/mol) | ΔG (kJ/mol)
COC(=O)COC(=O)CS(C)(=O)=O + ClCl → COC(=O)COC(=O)C(Cl)S(C)(=O)=O + Cl: -89 | -85
COC(=O)COC(=O)CS(C)(=O)=O + ClCl → CS(=O)(=O)CC(=O)OCC(=O)OCCl + Cl: -115 | -112
COC(=O)COC(=O)CS(C)(=O)=O + O → CO + CS(=O)(=O)CC(=O)OCC(=O)O: 22 | 17
COC(=O)COC(=O)CS(C)(=O)=O + C → CCOC(=O)CS(C)(=O)=O + COC=O: 23 | 13